Distorted molecules: calculated positions (Å) and forces (eV/Å, ±0.009); atoms in the order of the SMILES, hydrogens last

FC(F)[C@H]1C[C@@H]1c1ccccc1

Energy above the relaxed shape: 3.956 eV

atom x y z Fx Fy Fz
F1 -1.814 0.952 3.026 -0.002 0.936 -0.725
C2 -1.998 -0.279 2.509 0.699 -0.564 4.099
F3 -1.953 -1.049 3.692 -0.157 -0.271 -0.795
C4 -0.939 -0.677 1.649 4.338 -0.340 -0.722
C5 -1.069 -1.881 0.642 7.632 4.625 0.453
C6 -1.026 -0.341 0.225 2.626 -1.814 -1.167
C7 0.221 0.204 -0.625 -4.351 -2.863 3.680
C8 -0.115 1.091 -1.587 4.978 1.493 -3.124
C9 1.006 1.556 -2.374 -4.644 1.159 0.342
C10 2.294 1.213 -2.179 -1.974 -0.262 -0.114
C11 2.629 0.243 -1.414 -2.712 -5.806 8.795
C12 1.408 -0.346 -0.377 4.558 3.491 -5.346
H13 -2.966 -0.382 2.171 -2.069 -0.048 -1.079
H14 0.115 -0.386 2.098 -2.209 -1.070 -0.726
H15 -0.120 -2.538 0.475 -1.847 1.593 0.331
H16 -1.890 -2.364 0.697 -5.712 -3.035 0.050
H17 -1.937 0.016 -0.102 -1.764 0.793 -0.741
H18 -1.060 1.420 -1.833 -1.825 0.507 -0.134
H19 0.821 2.303 -3.123 -0.281 0.195 -0.273
H20 3.029 1.540 -2.719 3.769 2.697 -3.344
H21 3.549 -0.080 -0.946 0.489 0.170 -1.096
H22 1.681 -0.932 0.415 0.462 -1.589 1.638

C=C(CO/C=C/C(N)=O)[S@](C)=O

Energy above the relaxed shape: 0.662 eV

atom x y z Fx Fy Fz
C1 -1.769 -1.636 -0.568 8.824 -1.534 6.332
C2 -0.458 -1.183 -0.765 -3.106 -0.458 -0.552
C3 0.751 -1.342 0.123 -0.372 -0.154 0.125
O4 0.404 -1.396 1.496 0.003 -0.026 0.018
C5 0.072 -0.219 2.073 0.004 0.031 -0.001
C6 0.035 0.984 1.491 0.005 -0.022 -0.013
C7 -0.353 2.147 2.318 0.007 0.024 0.003
N8 -0.382 3.320 1.629 0.001 -0.006 0.011
O9 -0.625 2.085 3.505 -0.004 -0.010 0.004
S10 -0.281 -0.184 -2.233 0.175 0.006 0.040
C11 0.936 -1.214 -3.064 0.011 -0.004 -0.050
O12 0.444 1.051 -1.832 0.017 0.056 -0.026
H13 -1.848 -2.225 0.417 -0.478 0.874 -1.723
H14 -2.503 -1.471 -1.150 -5.040 1.211 -4.091
H15 1.457 -0.528 -0.061 -0.051 0.022 -0.050
H16 1.246 -2.289 -0.084 -0.005 -0.015 -0.014
H17 -0.177 -0.338 3.117 -0.002 -0.005 0.012
H18 0.260 1.142 0.445 -0.006 -0.003 0.001
H19 -0.645 4.154 2.119 -0.003 0.001 -0.004
H20 -0.177 3.358 0.649 -0.001 0.003 -0.008
H21 0.505 -2.195 -3.255 0.006 0.012 0.005
H22 1.829 -1.285 -2.447 -0.001 0.001 -0.002
H23 1.175 -0.717 -4.001 0.016 -0.002 -0.013

C=CCCCC#CC

Energy above the relaxed shape: 1.695 eV

atom x y z Fx Fy Fz
C1 -0.142 -2.398 1.070 2.627 -1.214 1.406
C2 0.990 -1.994 0.499 1.123 -0.869 1.358
C3 1.045 -1.071 -0.638 -1.793 -2.177 -3.301
C4 1.725 0.176 -0.385 1.176 2.969 0.215
C5 0.973 1.040 0.676 -0.425 -1.316 -3.774
C6 -0.317 1.369 0.123 -8.582 2.096 -2.390
C7 -1.544 1.648 -0.268 8.548 -1.729 2.678
C8 -2.855 2.036 -0.698 0.778 -4.841 -3.178
H9 -0.041 -3.050 1.934 -0.325 0.063 -0.132
H10 -1.076 -2.176 0.732 -2.349 0.775 -0.922
H11 1.960 -2.368 0.992 -1.368 0.792 -0.967
H12 1.589 -1.537 -1.509 -0.411 0.015 0.796
H13 -0.032 -0.941 -1.073 1.759 0.086 0.963
H14 2.758 -0.006 -0.054 -0.230 -0.009 0.109
H15 1.827 0.778 -1.331 -0.214 -0.503 0.876
H16 0.825 0.493 1.520 -0.113 -1.404 2.626
H17 1.465 1.916 0.827 1.658 2.371 0.821
H18 -3.553 1.606 -0.054 -1.458 -0.285 0.891
H19 -2.938 3.001 -0.866 -0.563 4.733 -0.123
H20 -3.030 1.601 -1.783 0.162 0.446 2.047

C/C=N/OC(C)=O

Energy above the relaxed shape: 0.294 eV

atom x y z Fx Fy Fz
C1 -0.059 2.148 -1.516 0.027 0.006 0.044
C2 -0.794 1.045 -0.842 -0.032 0.022 -0.026
N3 -0.146 0.187 -0.161 -0.071 0.019 -0.017
O4 -1.053 -0.754 0.380 -0.420 0.101 -0.129
C5 -0.457 -1.723 1.146 -0.774 0.569 -0.509
C6 1.003 -1.586 1.248 0.989 -3.973 2.971
O7 -1.177 -2.547 1.632 0.354 0.051 0.010
H8 1.008 2.066 -1.325 -0.011 -0.002 -0.005
H9 -0.414 3.112 -1.153 -0.003 0.001 -0.005
H10 -0.235 2.119 -2.590 -0.008 -0.003 -0.030
H11 -1.875 0.971 -0.927 0.002 0.001 0.000
H12 1.321 -2.507 1.933 -0.584 1.866 -1.388
H13 1.327 -0.730 1.771 0.161 1.149 0.241
H14 1.523 -1.719 0.343 0.370 0.196 -1.158